Computed proton affinities (gas phase, 298.15 K, ±2 kJ/mol):

**COCC=NCSC**

ion formed	atom	proton affinity (kJ/mol)
COCC=[NH+]CSC	N	956
COCC=NC[SH+]C	S	851

**NC(C=O)C(=O)NCC(F)(F)F**

ion formed	atom	proton affinity (kJ/mol)
[NH3+]C(C=O)C(=O)NCC(F)(F)F	N	882
NC(C=O)C(=[OH+])NCC(F)(F)F	O	865

**C#CCC(=O)Nc1cccc(O)c1**

ion formed	atom	proton affinity (kJ/mol)
C#CCC(=[OH+])Nc1cccc(O)c1	O	886
C#CCC(=O)Nc1cccc([OH2+])c1	O	760

**CCC(=O)N(C)CSC**

ion formed	atom	proton affinity (kJ/mol)
CCC(=[OH+])N(C)CSC	O	911
CCC(=O)N(C)C[SH+]C	S	864